Calculated geometry (isolated molecules, Å, at the energy minimum)

30
C12H16OS
H -1.006 0.520 5.307
H 3.665 0.011 -3.759
C -1.954 -0.312 3.567
C -0.174 1.153 -0.801
S 2.206 0.489 -1.961
C 2.700 0.507 -3.692
H -0.833 -2.161 0.107
O -0.287 0.382 -2.999
H 1.548 -0.234 1.952
C 0.563 -0.251 2.402
H -1.959 -0.045 -0.561
C 0.526 1.165 -2.157
H -0.886 1.976 -0.761
H -2.623 -1.145 1.709
C -0.516 -0.737 1.664
H 0.722 -1.347 0.032
H 0.520 1.271 0.031
C 0.390 0.201 3.707
C -0.903 -0.206 -0.778
H 0.009 -1.522 -2.248
C -0.737 -0.722 -2.218
C -1.776 -0.762 2.265
H 1.972 -0.035 -4.290
H -1.661 -1.077 -2.666
C -0.338 -1.196 0.243
H 2.796 1.528 -4.055
C -0.870 0.173 4.293
H -2.937 -0.342 4.018
H 0.603 2.148 -2.617
H 1.239 0.571 4.265

Structure: CS[C@@H]1C[C@H](Cc2ccccc2)CO1

17
C5H9ClOS
H -1.183 -1.170 -1.050
H -0.757 -0.812 3.626
C 0.003 0.353 -2.012
H 1.358 0.742 0.820
H 0.653 2.161 -0.967
Cl -1.286 0.668 -3.196
H 0.191 -1.620 2.362
O 0.693 -0.868 -0.201
H 0.841 -0.181 3.190
H -1.022 1.692 -0.668
H 0.941 0.405 -2.556
C -0.058 -0.661 2.808
C -0.013 1.314 -0.824
C 0.433 0.419 0.348
S -0.874 0.391 1.596
H 0.221 -1.833 -1.934
C -0.142 -1.001 -1.339

Structure: CS[C@@H]1C[C@H](Cl)CO1

17
C5H9FOS
C 0.078 -0.680 -0.412
H 1.879 -1.626 2.669
H -0.745 1.551 1.046
C -1.240 1.088 0.191
O -1.127 -0.331 0.241
H 1.062 -2.673 1.495
F 0.445 2.490 -0.758
H 1.150 0.468 -1.963
H -1.173 2.004 -1.810
H -0.448 -0.149 -2.419
C -0.514 1.538 -1.081
C 1.105 -1.667 1.908
H -2.299 1.328 0.199
S 1.545 -0.472 0.634
C 0.143 0.267 -1.606
H 0.147 -1.405 2.350
H -0.008 -1.731 -0.681

Structure: CS[C@@H]1C[C@H](F)CO1

24
C7H13NO2S
O 3.339 0.239 0.198
H -0.332 -1.313 -2.013
H 0.836 -1.657 0.168
C -1.252 0.753 0.271
H 4.075 -2.299 0.756
H 0.748 1.335 0.987
C -3.948 1.211 0.141
C 3.165 -1.920 1.215
H -0.788 0.385 -2.319
H -4.028 1.016 1.209
H -4.755 1.874 -0.161
H -1.476 0.474 1.299
H 1.537 0.611 -1.543
S -2.400 2.051 -0.237
H 0.196 2.223 -0.432
N 1.420 -0.897 -0.136
C 0.192 1.250 0.058
H 3.420 -1.556 2.207
H 2.442 -2.728 1.299
H -4.014 0.281 -0.417
O -1.393 -0.432 -0.507
C -0.445 -0.329 -1.566
C 0.798 0.187 -0.869
C 2.664 -0.758 0.393

Structure: CS[C@@H]1C[C@@H](NC(C)=O)CO1

23
C7H12O3S
H -3.958 -2.800 0.118
H 0.422 -0.315 -2.074
C -2.943 -2.652 -0.232
H -2.851 -2.960 -1.271
C 1.517 0.414 -0.322
H 3.112 1.338 1.879
H 2.228 -0.386 -0.516
H 4.278 0.809 0.639
H 4.207 2.513 1.123
C 0.375 0.496 -1.352
O -1.348 -0.974 -0.602
H -0.982 0.245 1.677
H -2.254 -3.258 0.354
C -0.388 0.696 0.889
O 0.915 0.128 0.924
H 0.398 1.442 -1.891
H -0.341 1.779 1.033
C -2.572 -1.207 -0.092
H -1.693 1.050 -0.823
C 3.619 1.613 0.959
C -0.891 0.388 -0.508
S 2.410 1.992 -0.320
O -3.257 -0.352 0.409

Structure: CS[C@@H]1C[C@@H](OC(C)=O)CO1

23
C7H12O3S
H -1.098 3.849 -2.027
H 3.022 -1.642 0.706
H -0.206 2.412 -2.586
H 3.443 -2.269 -0.900
H -1.962 2.393 -2.586
H -1.610 -1.484 -0.511
C 2.708 -2.301 -0.099
H -1.933 0.714 1.219
H 0.167 1.060 2.271
O -1.029 2.887 0.350
C 0.180 -1.727 0.752
O -1.117 0.884 -0.656
C -1.235 -1.226 0.476
C -1.089 2.766 -2.056
H 0.944 0.942 0.675
C -1.112 0.285 0.651
O 0.682 -0.834 1.720
C 0.237 0.473 1.361
S 1.145 -1.732 -0.788
C -1.075 2.228 -0.658
H -1.905 -1.635 1.230
H 2.621 -3.322 0.266
H 0.223 -2.722 1.188

Structure: CS[C@@H]1C[C@H](OC(C)=O)CO1